Deprotonation enthalpies (computed, gas phase, 298.15 K, ±3 kJ/mol):

CCC(CO)c1cc(C(C)c2ccccc2)ccc1[Si](C)(C)C:

| ion formed | atom | deprotonation enthalpy (kJ/mol) |
| --- | --- | --- |
| CCC(C[O-])c1cc(C(C)c2ccccc2)ccc1[Si](C)(C)C | O | 1529 |

CCC(CO)c1cc(NCC2CC(CO)CS2)cc(N(C)C)c1:

| ion formed | atom | deprotonation enthalpy (kJ/mol) |
| --- | --- | --- |
| CCC(C[O-])c1cc(NCC2CC(CO)CS2)cc(N(C)C)c1 | O | 1463 |
| CCC(CO)c1cc([N-]CC2CC(CO)CS2)cc(N(C)C)c1 | N | 1496 |
| CCC(CO)c1cc(NCC2CC(C[O-])CS2)cc(N(C)C)c1 | O | 1537 |

CCC(CO)c1ccncc1:

| ion formed | atom | deprotonation enthalpy (kJ/mol) |
| --- | --- | --- |
| CCC(C[O-])c1ccncc1 | O | 1527 |

CCC(Cc1ncc(C)c2scnc12)c1cccc(N)c1:

| ion formed | atom | deprotonation enthalpy (kJ/mol) |
| --- | --- | --- |
| CCC(Cc1ncc(C)c2scnc12)c1cccc([NH-])c1 | N | 1519 |

CCC(N)(Nc1cnc(S(N)(=O)=O)cn1)c1nc(C(C)(C)C)ns1:

| ion formed | atom | deprotonation enthalpy (kJ/mol) |
| --- | --- | --- |
| CCC(N)([N-]c1cnc(S(N)(=O)=O)cn1)c1nc(C(C)(C)C)ns1 | N | 1380 |
| CCC(N)(Nc1cnc(S([NH-])(=O)=O)cn1)c1nc(C(C)(C)C)ns1 | N | 1412 |
| CCC([NH-])(Nc1cnc(S(N)(=O)=O)cn1)c1nc(C(C)(C)C)ns1 | N | 1478 |

CCC(N)c1cc(N)c([N+](=O)[O-])c(F)c1C:

| ion formed | atom | deprotonation enthalpy (kJ/mol) |
| --- | --- | --- |
| CCC(N)c1cc([NH-])c([N+](=O)[O-])c(F)c1C | N | 1450 |
| CCC([NH-])c1cc(N)c([N+](=O)[O-])c(F)c1C | N | 1566 |

CCC(N)c1cc[nH]n1:

| ion formed | atom | deprotonation enthalpy (kJ/mol) |
| --- | --- | --- |
| CCC(N)c1cc[n-]n1 | N | 1469 |
| CCC([NH-])c1cc[nH]n1 | N | 1641 |